# Calculated reaction enthalpies from bond strengths (gas phase, 298.15 K, bond dissociation enthalpies in kcal/mol, machine-learned potential, ±0.4 kcal/mol)

CCC(=O)NCO + [H][H] (hydrogen) → CCC(=O)NC + O (water); broken C-O in CCC(=O)NCO 93.1, H-H in [H][H] (hydrogen) 104.1; formed C-H in CCC(=O)NC 93.6, O-H in O (water) 118.6; ΔH 197.2 - 212.2 = -15.0 kcal/mol